# Calculated bonds broken and formed (gas phase, 298.15 K, bond dissociation enthalpies in kJ/mol, from a machine-learned potential, ±2 kJ/mol)

COCCC#CC1CCC1 + bromine, BrBr -> COCBr + BrCC#CC1CCC1
Broken: C-C in COCCC#CC1CCC1 314.7, Br-Br in bromine, BrBr 192.5
Formed: C-Br in COCBr 290.0, C-Br in BrCC#CC1CCC1 238.4
ΔH = 507.2 - 528.4 = -21.2 kJ/mol